Bond dissociation enthalpies (calculated, isolated molecules, 298.15 K, from a machine-learned potential, ±2 kJ/mol)

COCC(=O)N(C)CC(N)=O

bond,radicals formed,bond dissociation enthalpy (kJ/mol)
C-O,[CH3] (methyl radical) + CN(CC(N)=O)C(=O)C[O],353.3
C-O,C[O] (methoxy radical) + [CH2]C(=O)N(C)CC(N)=O,336.6
C-C,[CH2]OC + CN([C]=O)CC(N)=O,345.8
C-N,COC[C]=O + C[N]CC(N)=O,377.5
C-N,COCC(=O)[N]CC(N)=O + [CH3] (methyl radical),382.6
C-N,C[N]C(=O)COC + [CH2]C(N)=O,372.5
C-C,[CH2]N(C)C(=O)COC + N[C]=O,343.6
C-N,COCC(=O)N(C)C[C]=O + [NH2] (amino radical),422.8
C-H,[CH2]OCC(=O)N(C)CC(N)=O + [H] (hydrogen atom),405.1
C-H,CO[CH]C(=O)N(C)CC(N)=O + [H] (hydrogen atom),375.7
C-H,[CH2]N(CC(N)=O)C(=O)COC + [H] (hydrogen atom),393.6
C-H,COCC(=O)N(C)[CH]C(N)=O + [H] (hydrogen atom),398.1
N-H,COCC(=O)N(C)CC([NH])=O + [H] (hydrogen atom),479.6

COCC(=O)N(C)CC1CC1

bond,radicals formed,bond dissociation enthalpy (kJ/mol)
C-O,[CH3] (methyl radical) + CN(CC1CC1)C(=O)C[O],350.9
C-O,C[O] (methoxy radical) + [CH2]C(=O)N(C)CC1CC1,337.4
C-C,[CH2]OC + CN([C]=O)CC1CC1,335.8
C-N,COC[C]=O + C[N]CC1CC1,378.7
C-N,COCC(=O)[N]CC1CC1 + [CH3] (methyl radical),374.3
C-N,C[N]C(=O)COC + [CH2]C1CC1,367.1
C-C,[CH2]N(C)C(=O)COC + [CH]1CC1,383.5
C-H,[CH2]OCC(=O)N(C)CC1CC1 + [H] (hydrogen atom),404.8
C-H,CO[CH]C(=O)N(C)CC1CC1 + [H] (hydrogen atom),376.2
C-H,[CH2]N(CC1CC1)C(=O)COC + [H] (hydrogen atom),385.6
C-H,COCC(=O)N(C)[CH]C1CC1 + [H] (hydrogen atom),385.4
C-H,COCC(=O)N(C)C[C]1CC1 + [H] (hydrogen atom),444.5
C-H,COCC(=O)N(C)CC1[CH]C1 + [H] (hydrogen atom),455.3

COCC(=O)N(C)CC=O

bond,radicals formed,bond dissociation enthalpy (kJ/mol)
C-O,[CH3] (methyl radical) + CN(CC=O)C(=O)C[O],353.1
C-O,C[O] (methoxy radical) + [CH2]C(=O)N(C)CC=O,338.8
C-C,[CH2]OC + CN([C]=O)CC=O,343.4
C-N,COC[C]=O + C[N]CC=O,382.5
C-N,COCC(=O)[N]CC=O + [CH3] (methyl radical),382.7
C-N,C[N]C(=O)COC + [CH2]C=O,347.7
C-C,[CH2]N(C)C(=O)COC + [CH]=O (formyl radical),318.5
C-H,[CH2]OCC(=O)N(C)CC=O + [H] (hydrogen atom),409.6
C-H,CO[CH]C(=O)N(C)CC=O + [H] (hydrogen atom),378.3
C-H,[CH2]N(CC=O)C(=O)COC + [H] (hydrogen atom),394.7
C-H,COCC(=O)N(C)[CH]C=O + [H] (hydrogen atom),346.5
C-H,COCC(=O)N(C)C[C]=O + [H] (hydrogen atom),374.3

COCC(=O)N(C)CCO

bond,radicals formed,bond dissociation enthalpy (kJ/mol)
C-O,[CH3] (methyl radical) + CN(CCO)C(=O)C[O],352.3
C-O,C[O] (methoxy radical) + [CH2]C(=O)N(C)CCO,338.4
C-C,[CH2]OC + CN([C]=O)CCO,343.6
C-N,COC[C]=O + C[N]CCO,378.7
C-N,COCC(=O)[N]CCO + [CH3] (methyl radical),376.4
C-N,C[N]C(=O)COC + [CH2]CO,387.4
C-C,[CH2]N(C)C(=O)COC + [CH2]O,341.4
C-O,[CH2]CN(C)C(=O)COC + [OH] (hydroxyl radical),405.5
C-H,[CH2]OCC(=O)N(C)CCO + [H] (hydrogen atom),405.2
C-H,CO[CH]C(=O)N(C)CCO + [H] (hydrogen atom),378.6
C-H,[CH2]N(CCO)C(=O)COC + [H] (hydrogen atom),393.8
C-H,COCC(=O)N(C)[CH]CO + [H] (hydrogen atom),395.9
C-H,COCC(=O)N(C)C[CH]O + [H] (hydrogen atom),385.3
O-H,COCC(=O)N(C)CC[O] + [H] (hydrogen atom),443.7

COCC(=O)N(C)CN(C)C

bond,radicals formed,bond dissociation enthalpy (kJ/mol)
C-O,[CH3] (methyl radical) + CN(C)CN(C)C(=O)C[O],347.0
C-O,C[O] (methoxy radical) + [CH2]C(=O)N(C)CN(C)C,335.7
C-C,[CH2]OC + CN(C)CN(C)[C]=O,332.9
C-N,COC[C]=O + C[N]CN(C)C,378.4
C-N,COCC(=O)[N]CN(C)C + [CH3] (methyl radical),372.7
C-N,C[N]C(=O)COC + [CH2]N(C)C,352.3
C-N,[CH2]N(C)C(=O)COC + C[N]C,311.8
C-N,C[N]CN(C)C(=O)COC + [CH3] (methyl radical),328.3
C-H,[CH2]OCC(=O)N(C)CN(C)C + [H] (hydrogen atom),404.4
C-H,CO[CH]C(=O)N(C)CN(C)C + [H] (hydrogen atom),376.1
C-H,[CH2]N(CN(C)C)C(=O)COC + [H] (hydrogen atom),392.6
C-H,COCC(=O)N(C)[CH]N(C)C + [H] (hydrogen atom),383.7
C-H,[CH2]N(C)CN(C)C(=O)COC + [H] (hydrogen atom),393.0

COCC(=O)N(C)CNC(C)=O

bond,radicals formed,bond dissociation enthalpy (kJ/mol)
C-O,[CH3] (methyl radical) + CC(=O)NCN(C)C(=O)C[O],349.8
C-O,C[O] (methoxy radical) + [CH2]C(=O)N(C)CNC(C)=O,335.1
C-C,[CH2]OC + CC(=O)NCN(C)[C]=O,342.3
C-N,COC[C]=O + C[N]CNC(C)=O,389.2
C-N,COCC(=O)[N]CNC(C)=O + [CH3] (methyl radical),389.6
C-N,C[N]C(=O)COC + [CH2]NC(C)=O,368.5
C-N,[CH2]N(C)C(=O)COC + CC([NH])=O,387.4
C-N,COCC(=O)N(C)C[NH] + C[C]=O (acetyl radical),412.8
C-C,COCC(=O)N(C)CN[C]=O + [CH3] (methyl radical),372.7
C-H,[CH2]OCC(=O)N(C)CNC(C)=O + [H] (hydrogen atom),405.1
C-H,CO[CH]C(=O)N(C)CNC(C)=O + [H] (hydrogen atom),373.4
C-H,[CH2]N(CNC(C)=O)C(=O)COC + [H] (hydrogen atom),391.6
C-H,COCC(=O)N(C)[CH]NC(C)=O + [H] (hydrogen atom),390.3
N-H,COCC(=O)N(C)C[N]C(C)=O + [H] (hydrogen atom),461.0
C-H,[CH2]C(=O)NCN(C)C(=O)COC + [H] (hydrogen atom),411.6

COCC(=O)N(C)CSC

bond,radicals formed,bond dissociation enthalpy (kJ/mol)
C-O,[CH3] (methyl radical) + CSCN(C)C(=O)C[O],351.9
C-O,C[O] (methoxy radical) + [CH2]C(=O)N(C)CSC,336.8
C-C,[CH2]OC + CSCN(C)[C]=O,336.3
C-N,COC[C]=O + C[N]CSC,381.7
C-N,COCC(=O)[N]CSC + [CH3] (methyl radical),379.3
C-N,C[N]C(=O)COC + [CH2]SC,351.2
C-S,[CH2]N(C)C(=O)COC + C[S],281.0
C-S,COCC(=O)N(C)C[S] + [CH3] (methyl radical),313.1
C-H,[CH2]OCC(=O)N(C)CSC + [H] (hydrogen atom),404.6
C-H,CO[CH]C(=O)N(C)CSC + [H] (hydrogen atom),373.9
C-H,[CH2]N(CSC)C(=O)COC + [H] (hydrogen atom),393.1
C-H,COCC(=O)N(C)[CH]SC + [H] (hydrogen atom),384.7
C-H,[CH2]SCN(C)C(=O)COC + [H] (hydrogen atom),394.7

COCC(=O)N(C)C[N+](=O)[O-]

bond,radicals formed,bond dissociation enthalpy (kJ/mol)
C-O,[CH3] (methyl radical) + CN(C[N+](=O)[O-])C(=O)C[O],353.7
C-O,C[O] (methoxy radical) + [CH2]C(=O)N(C)C[N+](=O)[O-],338.3
C-C,[CH2]OC + CN([C]=O)C[N+](=O)[O-],347.7
C-N,COC[C]=O + C[N]C[N+](=O)[O-],395.7
C-N,COCC(=O)[N]C[N+](=O)[O-] + [CH3] (methyl radical),396.4
C-N,C[N]C(=O)COC + [CH2][N+](=O)[O-],386.1
C-H,[CH2]OCC(=O)N(C)C[N+](=O)[O-] + [H] (hydrogen atom),408.1
C-H,CO[CH]C(=O)N(C)C[N+](=O)[O-] + [H] (hydrogen atom),373.2
C-H,[CH2]N(C[N+](=O)[O-])C(=O)COC + [H] (hydrogen atom),401.2
C-H,COCC(=O)N(C)[CH][N+](=O)[O-] + [H] (hydrogen atom),392.0
C-N,[CH2]N(C)C(=O)COC + O=[N+][O-],233.0